Computed bond dissociation enthalpy by substituent (isolated molecules, 298.15 K, from a machine-learned potential, ±2 kJ/mol)

| substituent | molecule | product | bond dissociation enthalpy (kJ/mol) |
| --- | --- | --- | --- |
| isopropenyl | C=C(C)CC(CN)OC | C=C(C)CC([CH]N)OC + [H] | 380.7 |
| H | COC(C)CN | COC(C)[CH]N + [H] | 385.4 |
| carboxy | COC(CN)CC(=O)O | COC([CH]N)CC(=O)O + [H] | 383.6 |
| 4-aminophenyl | COC(CN)Cc1ccc(N)cc1 | COC([CH]N)Cc1ccc(N)cc1 + [H] | 380.2 |
| dimethylamino | COC(CN)CN(C)C | COC([CH]N)CN(C)C + [H] | 385.6 |

| substituent | molecule | product | bond dissociation enthalpy (kJ/mol) |
| --- | --- | --- | --- |
| dimethylphosphino | CP(C)C(Br)CC(F)F | CP(C)C(Br)[CH]C(F)F + [H] | 417.5 |
| carboxymethyl | O=C(O)CC(Br)CC(F)F | O=C(O)CC(Br)[CH]C(F)F + [H] | 420.9 |
| methoxycarbonyl | COC(=O)C(Br)CC(F)F | COC(=O)C(Br)[CH]C(F)F + [H] | 417.8 |
| H | FC(F)CCBr | FC(F)[CH]CBr + [H] | 417.5 |
| 4-aminophenyl | Nc1ccc(C(Br)CC(F)F)cc1 | Nc1ccc(C(Br)[CH]C(F)F)cc1 + [H] | 416.5 |

| substituent | molecule | product | bond dissociation enthalpy (kJ/mol) |
| --- | --- | --- | --- |
| chloro | O=C(O)CC(O)Cl | O=C(O)C[C](O)Cl + [H] | 401.6 |
| propynyl | CC#CC(O)CC(=O)O | CC#C[C](O)CC(=O)O + [H] | 353.2 |
| 4-pyridyl | O=C(O)CC(O)c1ccncc1 | O=C(O)C[C](O)c1ccncc1 + [H] | 347.9 |
| hydroxymethyl | O=C(O)CC(O)CO | O=C(O)C[C](O)CO + [H] | 395.8 |
| propargyl | C#CCC(O)CC(=O)O | C#CC[C](O)CC(=O)O + [H] | 397.2 |